## Computed effects of one substituent (gas phase, 298.15 K, machine-learned potential, ±0.5 kcal/mol)

### Bond dissociation enthalpy

substituent: molecule, product, bond dissociation enthalpy (kcal/mol)
formyl: O=Cc1cccc2cc(Cc3ccccc3)[nH]c12, O=Cc1cc[c]c2cc(Cc3ccccc3)[nH]c12 + [H], 112.8
aminomethyl: NCc1cccc2cc(Cc3ccccc3)[nH]c12, NCc1cc[c]c2cc(Cc3ccccc3)[nH]c12 + [H], 113.0
methylthio: CSc1cccc2cc(Cc3ccccc3)[nH]c12, CSc1cc[c]c2cc(Cc3ccccc3)[nH]c12 + [H], 113.0
bromo: Brc1cccc2cc(Cc3ccccc3)[nH]c12, Brc1cc[c]c2cc(Cc3ccccc3)[nH]c12 + [H], 113.5
amino: Nc1cccc2cc(Cc3ccccc3)[nH]c12, Nc1cc[c]c2cc(Cc3ccccc3)[nH]c12 + [H], 113.7

### Deprotonation enthalpy

substituent: molecule, product, deprotonation enthalpy (kcal/mol)
formyl: O=CCC(O)C[N+](=O)[O-], O=C[CH-]C(O)C[N+](=O)[O-], 341.5
acetyl: CC(=O)CC(O)C[N+](=O)[O-], CC(=O)[CH-]C(O)C[N+](=O)[O-], 344.5
carboxy: O=C(O)CC(O)C[N+](=O)[O-], O=C(O)[CH-]C(O)C[N+](=O)[O-], 348.5
methylsulfonyl: CS(=O)(=O)CC(O)C[N+](=O)[O-], CS(=O)(=O)[CH-]C(O)C[N+](=O)[O-], 350.6
methoxycarbonyl: COC(=O)CC(O)C[N+](=O)[O-], COC(=O)[CH-]C(O)C[N+](=O)[O-], 350.7

### Proton affinity

substituent: molecule, product, proton affinity (kcal/mol)
trifluoromethyl: CSc1cc(C(F)(F)F)on1, CSc1cc(C(F)(F)F)o[nH+]1, 199.5
methoxycarbonyl: COC(=O)c1cc(SC)no1, COC(=O)c1cc(SC)[nH+]o1, 206.8
ethynyl: C#Cc1cc(SC)no1, C#Cc1cc(SC)[nH+]o1, 208.3
isopropyl: CSc1cc(C(C)C)on1, CSc1cc(C(C)C)o[nH+]1, 214.9
dimethylamino: CSc1cc(N(C)C)on1, CSc1cc(N(C)C)o[nH+]1, 224.5